Calculated positions (Å), relaxed molecules. Atoms in the order of the SMILES, hydrogens last

O=S(=O)(O)O/C=C\CBr

14
O=S(=O)(O)O/C=C\CBr
O 1.360 1.216 2.439
S 0.471 0.188 2.070
O 0.285 -0.978 2.843
O -0.965 0.747 1.802
O 0.924 -0.212 0.596
C 0.144 -1.156 -0.064
C -0.259 -0.885 -1.300
C 0.071 0.393 -1.979
Br -1.180 1.819 -1.444
H -0.939 1.436 1.116
H -0.072 -2.053 0.496
H -0.857 -1.621 -1.816
H 1.047 0.773 -1.702
H -0.028 0.333 -3.055

Double bonds: O1=S2, S2=O3, C6=C7

C6=C7 Z: O5 and C8 on the same side

CC(C)(C)C[C@@H](N=O)C(N)=O

25
CC(C)(C)C[C@@H](N=O)C(N)=O
C 2.443 -0.317 0.391
C 1.071 -0.082 -0.242
C 0.977 1.388 -0.651
C 0.922 -0.975 -1.471
C 0.027 -0.441 0.832
C -1.424 -0.663 0.377
N -2.156 -0.992 1.635
O -2.320 -2.175 1.797
C -2.078 0.552 -0.259
N -2.502 1.500 0.613
O -2.168 0.659 -1.467
H 3.233 -0.034 -0.304
H 2.581 -1.368 0.652
H 2.563 0.278 1.299
H 1.073 2.039 0.220
H 1.789 1.629 -1.337
H 0.041 1.617 -1.157
H 0.942 -2.031 -1.193
H 1.748 -0.796 -2.160
H -0.008 -0.769 -2.001
H 0.039 0.324 1.612
H 0.330 -1.380 1.304
H -1.498 -1.503 -0.310
H -3.021 2.272 0.237
H -2.605 1.267 1.584

Double bonds: N7=O8, C9=O11

C6 [C@@H]: H23, N7, C9 clockwise seen from C5